**Geometry (calculated, isolated molecules, Å, at the energy minimum)**

19
C5H10O2SSi
C -2.361 1.094 1.173
C 1.122 0.830 0.199
H 2.342 -0.684 -2.461
H 0.399 2.673 0.959
O -0.578 -0.561 2.069
C 1.456 -0.547 -1.841
Si 0.559 -2.193 -1.646
H 2.756 -0.379 -0.040
H 0.794 0.148 -2.357
H -0.724 -1.958 -0.960
O -0.851 1.638 3.207
H -2.506 2.157 1.004
H -3.131 0.710 1.839
C 0.350 1.592 0.925
C 1.845 -0.008 -0.496
H 0.312 -2.781 -2.978
S -0.826 0.847 2.013
H -2.346 0.539 0.240
H 1.388 -3.117 -0.849

Structure: CS(=O)(=O)C=C=CC[SiH3]

24
C7H12N2O2Si
C 2.291 1.830 0.219
C 0.401 -2.495 -0.198
H -0.092 -3.438 0.043
H -1.533 -1.933 2.400
H -2.903 -0.208 -0.462
H -0.072 -0.988 2.663
H 2.332 3.552 -0.853
H 1.348 -2.474 0.343
H 0.626 -2.495 -1.265
H -1.159 1.332 -1.550
C -0.211 1.449 -1.051
C 0.255 0.526 -0.180
Si -0.689 -1.053 0.256
H 1.859 0.066 1.077
N 1.767 2.736 -0.674
H -2.845 -1.968 -0.471
C -2.278 -1.067 -0.707
O 0.214 3.531 -2.123
H -1.608 -0.170 2.379
O 3.360 1.974 0.770
C 0.552 2.652 -1.357
C -1.002 -1.030 2.094
N 1.480 0.734 0.429
H -2.095 -1.062 -1.782

Structure: C[Si](C)(C)c1cc(=O)[nH]c(=O)[nH]1

25
C10H10O4S
C 0.232 0.071 -0.590
O 0.531 -0.054 1.775
C 0.744 0.509 0.731
C 0.458 0.806 -1.749
C -0.767 -0.851 -3.002
O 1.284 3.161 3.865
H -2.504 -2.981 0.331
H -2.566 -4.607 -0.369
H 0.541 3.597 4.300
H 2.739 2.835 1.674
C -1.993 -3.684 -0.322
C -0.495 -1.119 -0.626
H -1.157 -1.212 -3.944
H 0.114 0.893 -3.865
H -0.999 -3.900 0.060
H 2.379 1.305 2.503
C 0.847 2.778 2.651
H 1.014 1.729 -1.704
H -0.645 -1.646 0.303
S -1.924 -3.071 -2.008
C -0.998 -1.589 -1.833
C 1.965 2.103 1.891
C -0.050 0.333 -2.955
O 1.511 1.619 0.644
O -0.260 2.974 2.240

Structure: CSc1cccc(C(=O)OCC(=O)O)c1

18
C6H9FOS
H -0.277 0.227 1.572
F -1.347 1.390 -1.987
C 0.305 -0.385 -0.358
H 0.217 0.552 -2.936
C 2.200 1.023 -1.016
H 0.420 -1.218 -1.043
H 2.761 0.861 -0.080
S -0.417 -2.197 1.536
H 0.365 2.277 -2.560
O 2.771 1.200 -2.064
H -2.035 -2.746 3.160
C 0.693 0.972 -0.870
H -2.664 -1.497 2.068
C -1.797 -1.825 2.634
C -0.130 -0.601 0.886
H 0.421 1.720 -0.118
C 0.023 1.315 -2.184
H -1.511 -1.067 3.361

Structure: CS/C=C/[C@@H](C=O)CF

22
C6H9N3O3S
N 0.991 -0.532 1.773
S -1.567 -0.122 0.815
O -2.084 -1.277 1.471
C -0.127 -1.648 -0.974
C 1.622 1.493 2.201
H -0.433 -2.411 -1.685
C -1.207 -0.559 -0.876
H -0.801 0.470 -2.718
H 1.987 -1.043 -0.842
H -2.184 -0.867 -1.249
H 0.049 -2.128 -0.015
C -0.595 0.605 -1.650
O 0.787 0.511 -1.382
N 2.032 0.247 2.224
C 0.005 0.281 1.499
H -0.250 2.369 1.629
H 1.346 -1.133 -2.501
N 0.348 1.569 1.750
H 2.203 2.345 2.503
C 1.113 -0.877 -1.465
H -0.953 1.582 -1.337
O -2.283 1.124 0.827

Structure: O=S(=O)(c1nnc[nH]1)[C@@H]1CCOC1

41
C11H20N8OSi
N -2.061 2.464 -1.823
C -1.833 -1.725 1.288
C 0.233 0.479 1.590
N 0.451 1.783 2.159
H -2.686 -2.251 1.718
H -3.649 0.607 2.715
C 1.823 -1.538 -2.489
H -1.159 4.281 -1.793
H 2.687 -3.647 -4.033
O 1.683 2.344 1.657
N -1.082 3.327 -1.495
H -2.099 -1.428 0.273
N 1.529 -1.470 0.177
C -0.984 -0.772 4.082
H -2.295 0.436 -1.391
N 2.222 -2.416 -0.406
H -2.928 1.404 1.319
H -0.196 -1.526 4.100
H 1.752 -0.899 -4.397
C -2.723 1.033 2.324
H -0.253 2.426 1.811
H -1.864 -1.195 4.569
H -0.997 -2.423 1.221
C -1.684 1.316 -1.275
C 0.961 -0.491 -0.575
H 0.767 3.314 -0.419
H 2.212 2.425 2.453
H 2.865 -2.610 -5.456
C 2.938 -2.647 -4.373
N 0.263 0.462 0.109
C -0.093 2.770 -0.768
H 3.965 -2.437 -4.072
N 2.390 -2.484 -1.709
H -0.649 0.083 4.672
H -2.464 1.884 2.956
C 1.085 -0.490 -1.956
C -0.451 1.446 -0.597
Si -1.368 -0.255 2.334
H 1.051 -0.167 1.903
N 2.001 -1.686 -3.827
H 0.638 0.272 -2.578

Structure: CNc1cc(N(c2cn[nH]c2)[C@@H](NO)[Si](C)(C)C)nnn1